# Reaction energies (computed, isolated molecules, 298.15 K, ±0.8 kcal/mol)

reaction	type	reaction enthalpy (kcal/mol)	ΔG (kcal/mol)
C=CC(OC(Br)C(Br)C(=O)OC)[N+](=O)[O-] -> C=CC(OC=CC(=O)OC)[N+](=O)[O-] + bromine, BrBr	reverse of the addition of bromine to the C=C bond	21.1	9.4
COC(=O)C=COC(C1CC=CCC1)[N+](=O)[O-] -> C=CC(OC=CC(=O)OC)[N+](=O)[O-] + 1,3-butadiene, C=CC=C	reverse of the Diels-Alder reaction with 1,3-butadiene	42.7	27.4
COC(=O)C=COC(C(Br)CBr)[N+](=O)[O-] -> C=CC(OC=CC(=O)OC)[N+](=O)[O-] + bromine, BrBr	reverse of the addition of bromine to the C=C bond	24.9	13.1
COC(=O)C=COC(C(C)Br)[N+](=O)[O-] -> C=CC(OC=CC(=O)OC)[N+](=O)[O-] + hydrogen bromide, Br	reverse of the addition of hydrogen bromide to the C=C bond	18.1	6.8
C=CC(OC=CC(C)(C)C)c1ccc(C(N)=O)cc1 -> C=CC(OC=CC(C)(C)C)c1ccc(C#N)cc1 + water, O	reverse of the addition of water to the C≡N bond	17.6	5.9
C=CC(OC1CC=CCC1C(C)(C)C)c1ccc(C#N)cc1 -> C=CC(OC=CC(C)(C)C)c1ccc(C#N)cc1 + 1,3-butadiene, C=CC=C	reverse of the Diels-Alder reaction with 1,3-butadiene	36.6	20.7
CC(C)(C)C=COC(c1ccc(C#N)cc1)C1CC=CCC1 -> C=CC(OC=CC(C)(C)C)c1ccc(C#N)cc1 + 1,3-butadiene, C=CC=C	reverse of the Diels-Alder reaction with 1,3-butadiene	41.8	26.5
C=CC(OC=CC(C)(C)CCl)c1ccc(C#N)cc1 + hydrogen chloride, Cl -> C=CC(OC=CC(C)(C)C)c1ccc(C#N)cc1 + chlorine, ClCl	reverse of the chlorination of a saturated carbon	28.6	27.7
C=COC(C=C)N(C)C + acetone, CC(C)=O -> C=CC(OC=CC(C)=O)N(C)C + methane, C	reverse of the exchange of groups with methane	-7.0	-4.5
C=CC(OC=CC(C)(O)OC)N(C)C -> C=CC(OC=CC(C)=O)N(C)C + methanol, CO	reverse of the addition of methanol to the carbonyl group	4.5	-8.7
C=CC(OC(O)CC(C)=O)N(C)C -> C=CC(OC=CC(C)=O)N(C)C + water, O	reverse of the addition of water to the C=C bond	13.4	2.0
C=CC(OC=CC(C)=NO)N(C)C + water, O -> C=CC(OC=CC(C)=O)N(C)C + hydroxylamine, NO	reverse of the oxime formation	10.3	8.6
C=CC(OCC(Cl)C(C)=O)OC(F)(F)F -> C=CC(OC=CC(C)=O)OC(F)(F)F + hydrogen chloride, Cl	reverse of the addition of hydrogen chloride to the C=C bond	9.4	-1.3
C=CC(OCC(Br)C(C)=O)OC(F)(F)F -> C=CC(OC=CC(C)=O)OC(F)(F)F + hydrogen bromide, Br	reverse of the addition of hydrogen bromide to the C=C bond	11.3	0.4
C=CC(OC=CC(C)=NO)OC(F)(F)F + water, O -> C=CC(OC=CC(C)=O)OC(F)(F)F + hydroxylamine, NO	reverse of the oxime formation	10.8	8.9
C=CC(OC1CC=CCC1C(C)=O)OC(F)(F)F -> C=CC(OC=CC(C)=O)OC(F)(F)F + 1,3-butadiene, C=CC=C	reverse of the Diels-Alder reaction with 1,3-butadiene	39.6	24.5
CSC(CCO)OC=CC(C)=O -> C=CC(OC=CC(C)=O)SC + water, O	reverse of the addition of water to the C=C bond	8.4	-2.5
CSC(OC=CC(C)=O)C1CC=CCC1 -> C=CC(OC=CC(C)=O)SC + 1,3-butadiene, C=CC=C	reverse of the Diels-Alder reaction with 1,3-butadiene	40.7	25.7
ethylene, C=C + CSC(C)OC=CC(C)=O -> C=CC(OC=CC(C)=O)SC + methane, C	reverse of the exchange of groups with methane	-4.3	-3.3
C=CC(OC=CC(C)=NC)SC + water, O -> C=CC(OC=CC(C)=O)SC + methylamine, CN	reverse of the imine formation with methylamine	-0.9	-2.2
CCC(OC=CC(C)=O)c1ccc([N+](=O)[O-])cc1 -> C=CC(OC=CC(C)=O)c1ccc([N+](=O)[O-])cc1 + hydrogen, [H][H]	reverse of the hydrogenation of the C=C bond	32.7	24.1
CC(=O)C=COC(c1ccc([N+](=O)[O-])cc1)C(Br)CBr -> C=CC(OC=CC(C)=O)c1ccc([N+](=O)[O-])cc1 + bromine, BrBr	reverse of the addition of bromine to the C=C bond	28.5	16.6
C=CC(OC(Br)CC(C)=O)c1ccc([N+](=O)[O-])cc1 -> C=CC(OC=CC(C)=O)c1ccc([N+](=O)[O-])cc1 + hydrogen bromide, Br	reverse of the addition of hydrogen bromide to the C=C bond	15.9	4.9
C=CC(OC=CC(C)=O)c1ccc([N+](=O)[O-])cc1Cl + hydrogen chloride, Cl -> C=CC(OC=CC(C)=O)c1ccc([N+](=O)[O-])cc1 + chlorine, ClCl	reverse of the chlorination of the aromatic ring	28.3	27.4